**Conformers, computed (gas phase, atoms numbered as in the SMILES, hydrogens last, ±0.1 kcal/mol)**

CS[C@@]1(CN)OC[C@H](OC(F)(F)F)[C@@]1(C#N)OC(F)(F)F:

conformer	shape	energy above the lowest (kcal/mol)
1	C1-S2-C3-C4 -72°; S2-C3-C4-N5 -60°; C3-C4-N5-H27 49°; C7-C8-O9-C10 83°; C8-O9-C10-F11 -177°	0.00
2	C1-S2-C3-C4 -72°; S2-C3-C4-N5 -65°; C3-C4-N5-H27 68°; C7-C8-O9-C10 83°; C8-O9-C10-F11 -178°	0.88
3	C1-S2-C3-C4 -72°; S2-C3-C4-N5 -66°; C3-C4-N5-H27 -169°; C7-C8-O9-C10 90°; C8-O9-C10-F11 -176°	0.89
4	C1-S2-C3-C4 -90°; S2-C3-C4-N5 48°; C3-C4-N5-H27 161°; C7-C8-O9-C10 83°; C8-O9-C10-F11 -58°	1.83
5	C1-S2-C3-C4 -155°; S2-C3-C4-N5 72°; C3-C4-N5-H27 -59°; C7-C8-O9-C10 109°; C8-O9-C10-F11 -58°	2.45

CS[C@@]1(CN)OC[C@H](OC(F)(F)F)[C@]1(C#N)OC(F)(F)F:

conformer	shape	energy above the lowest (kcal/mol)
1	C1-S2-C3-C4 -71°; S2-C3-C4-N5 -59°; C3-C4-N5-H27 -72°; C7-C8-O9-C10 93°; C8-O9-C10-F11 64°	0.00
2	C1-S2-C3-C4 -150°; S2-C3-C4-N5 71°; C3-C4-N5-H27 57°; C7-C8-O9-C10 98°; C8-O9-C10-F11 -177°	1.80

CS[C@@]1(CNc2cc(CO[C@@H]3CCCO3)[nH]n2)C[C@@H](C#N)CS1:

conformer	shape	energy above the lowest (kcal/mol)
1	C1-S2-C3-C4 65°; S2-C3-C4-N5 -178°; C3-C4-N5-C6 -81°; C4-N5-C6-C7 158°; C7-C8-C9-O10 -127°	0.00
2	C1-S2-C3-C4 60°; S2-C3-C4-N5 55°; C3-C4-N5-C6 178°; C4-N5-C6-C7 170°; C7-C8-C9-O10 -165°	2.64
3	C1-S2-C3-C4 65°; S2-C3-C4-N5 59°; C3-C4-N5-C6 89°; C4-N5-C6-C7 -166°; C7-C8-C9-O10 -5°	2.75
4	C1-S2-C3-C4 -68°; S2-C3-C4-N5 171°; C3-C4-N5-C6 76°; C4-N5-C6-C7 51°; C7-C8-C9-O10 -116°; hydrogen bond N16-H···O15 2.07 Å	3.67
5	C1-S2-C3-C4 -53°; S2-C3-C4-N5 -172°; C3-C4-N5-C6 -169°; C4-N5-C6-C7 35°; C7-C8-C9-O10 -134°	5.22

CS[C@@]1(CNc2cc(CO[C@H]3CCCO3)[nH]n2)C[C@H](C#N)CS1:

conformer	shape	energy above the lowest (kcal/mol)
1	C1-S2-C3-C4 69°; S2-C3-C4-N5 55°; C3-C4-N5-C6 76°; C4-N5-C6-C7 -147°; C7-C8-C9-O10 98°; hydrogen bond N16-H···O15 2.17 Å	0.00
2	C1-S2-C3-C4 66°; S2-C3-C4-N5 58°; C3-C4-N5-C6 178°; C4-N5-C6-C7 -45°; C7-C8-C9-O10 112°; hydrogen bond N16-H···O15 2.10 Å	3.16
3	C1-S2-C3-C4 -54°; S2-C3-C4-N5 -174°; C3-C4-N5-C6 -170°; C4-N5-C6-C7 38°; C7-C8-C9-O10 114°; hydrogen bond N16-H···O15 2.08 Å	3.54
4	C1-S2-C3-C4 67°; S2-C3-C4-N5 57°; C3-C4-N5-C6 180°; C4-N5-C6-C7 167°; C7-C8-C9-O10 161°	3.85
5	C1-S2-C3-C4 -54°; S2-C3-C4-N5 -174°; C3-C4-N5-C6 -170°; C4-N5-C6-C7 36°; C7-C8-C9-O10 162°	5.20